Vibrations, calculated (isolated molecules, harmonic)

N#Cc1ccc(/C=N/OC(=O)CBr)cc1, C10H7BrN2O2:

Vibrational wavenumbers, cm⁻¹: 17, 26, 38, 62, 72, 126, 135, 146, 218, 232, 260, 327, 399, 405, 452, 478, 525, 548, 560, 574, 653, 698, 738, 745, 772, 848, 850, 863, 906, 968, 974, 983, 987, 1003, 1039, 1116, 1129, 1196, 1220, 1239, 1240, 1277, 1314, 1340, 1375, 1438, 1470, 1548, 1602, 1659, 1669, 1843, 2281, 3124, 3130, 3188, 3205, 3207, 3214, 3218
Zero-point energy: 4.146 eV
Entropy at 298.15 K (vibrations below 60 cm^-1 counted as 60): 512.0 J/(mol K)
Rotational constants (GHz): 1.731, 0.122, 0.118

N#Cc1ccc(/C=N/OC(=O)CC(F)(F)F)cc1, C11H7F3N2O2:

Vibrational wavenumbers, cm⁻¹: 8, 22, 29, 42, 66, 80, 127, 136, 146, 205, 222, 246, 323, 338, 341, 405, 422, 453, 478, 525, 541, 543, 560, 562, 586, 653, 688, 738, 748, 789, 850, 853, 863, 872, 938, 969, 980, 987, 988, 1003, 1039, 1094, 1129, 1191, 1197, 1220, 1236, 1240, 1299, 1314, 1327, 1340, 1375, 1384, 1439, 1471, 1548, 1602, 1660, 1670, 1852, 2282, 3104, 3130, 3173, 3188, 3205, 3215, 3218
Zero-point energy: 4.555 eV
Entropy at 298.15 K (vibrations below 60 cm^-1 counted as 60): 545.5 J/(mol K)
Rotational constants (GHz): 1.514, 0.124, 0.119

N#Cc1ccc(/C=N\OC(=O)CC(F)(F)F)cc1, C11H7F3N2O2:

Vibrational wavenumbers, cm⁻¹: 16, 26, 47, 54, 89, 108, 124, 137, 150, 178, 220, 268, 335, 358, 381, 393, 407, 485, 524, 530, 534, 546, 575, 586, 591, 646, 670, 702, 741, 802, 847, 848, 863, 876, 922, 938, 942, 985, 990, 1004, 1040, 1128, 1144, 1156, 1198, 1218, 1226, 1232, 1306, 1317, 1318, 1342, 1381, 1427, 1441, 1443, 1543, 1601, 1657, 1678, 1856, 2282, 3104, 3153, 3164, 3188, 3210, 3215, 3268
Zero-point energy: 4.567 eV
Entropy at 298.15 K (vibrations below 60 cm^-1 counted as 60): 539.1 J/(mol K)
Rotational constants (GHz): 1.515, 0.131, 0.123